# Isomers, computed (isolated molecules, 298.15 K, ±1.1 kJ/mol)

## C7H8O

isomer	enthalpy above the lowest of these (kJ/mol)
CC#C/C=C\C=C\O	0
CC#C/C=C\C=C/O	1
CC#C/C=C/C=C/O	3
CC#C/C=C/C=C\O	4

## C16H25N5O2

isomer	enthalpy above the lowest of these (kJ/mol)
CC(C)O[C@@H](c1nc[nH]n1)c1cc([C@H](C)C2CCOCC2)n[nH]1	0
CC(C)O[C@@H](c1nc[nH]n1)c1cc([C@@H](C)C2CCOCC2)n[nH]1	3